Calculated isomers of C14H23NO4S2 (gas phase, 298.15 K, ±0.013 eV)

isomer: relative enthalpy (eV)
- COC(=O)[C@H]1CC[C@@H](S(=O)(=O)N[C@H]2CC[C@H]3C[C@H]3C2)CS1: 0.061
- COC(=O)[C@H]1CC[C@H](S(=O)(=O)N[C@H]2CC[C@H]3C[C@H]3C2)CS1: 0.000